A relaxed molecule: calculated positions (Å); atoms in the order of the SMILES, hydrogens last

| atom | x (Å) | y (Å) | z (Å) |
| --- | --- | --- | --- |
| C1 | -1.04 | 1.55 | 1.68 |
| C2 | -0.04 | 1.31 | 0.84 |
| C3 | -0.16 | 0.57 | -0.46 |
| N4 | 0.91 | -0.36 | -0.63 |
| C5 | 1.02 | -1.36 | 0.39 |
| C6 | 2.19 | -1.48 | 1.03 |
| O7 | 3.27 | -0.71 | 0.77 |
| O8 | -1.48 | -0.08 | -0.47 |
| C9 | -2.08 | -0.13 | -1.65 |
| F10 | -2.37 | 1.09 | -2.14 |
| F11 | -1.33 | -0.74 | -2.59 |
| F12 | -3.21 | -0.80 | -1.53 |
| H13 | -0.86 | 2.10 | 2.59 |
| H14 | -2.04 | 1.19 | 1.48 |
| H15 | 0.96 | 1.66 | 1.04 |
| H16 | -0.14 | 1.27 | -1.30 |
| H17 | 0.87 | -0.78 | -1.55 |
| H18 | 0.18 | -1.99 | 0.64 |
| H19 | 2.36 | -2.21 | 1.81 |
| H20 | 2.99 | -0.10 | 0.07 |

SMILES: C=C[C@@H](N/C=C\O)OC(F)(F)F